Conformers (computed, gas phase, atoms numbered as in the SMILES, hydrogens last, ±0.004 eV)

**CS(=O)(=O)c1cnnc(CN)n1**

conformer: shape | ΔE (eV)
- 1: C1-S2-C5-C6 -135°; N8-C9-C10-N11 -120°; C9-C10-N11-H19 64° | 0.000
- 2: C1-S2-C5-C6 -139°; N8-C9-C10-N11 5°; C9-C10-N11-H19 -57° | 0.002
- 3: C1-S2-C5-C6 159°; N8-C9-C10-N11 4°; C9-C10-N11-H19 -56° | 0.006
- 4: C1-S2-C5-C6 -173°; N8-C9-C10-N11 -123°; C9-C10-N11-H19 -55° | 0.020
- 5: C1-S2-C5-C6 143°; N8-C9-C10-N11 30°; C9-C10-N11-H19 -50° | 0.037

**CS(=O)(=O)c1cnncc1C(=O)Cc1ccccc1**

- 1: C1-S2-C5-C6 -102°; C9-C10-C11-O12 100°; C10-C11-C13-C14 64°; C11-C13-C14-C15 70° | 0.000
- 2: C1-S2-C5-C6 102°; C9-C10-C11-O12 -99°; C10-C11-C13-C14 -58°; C11-C13-C14-C15 -74° | 0.000
- 3: C1-S2-C5-C6 -102°; C9-C10-C11-O12 100°; C10-C11-C13-C14 16°; C11-C13-C14-C15 -83° | 0.014
- 4: C1-S2-C5-C6 -103°; C9-C10-C11-O12 105°; C10-C11-C13-C14 -177°; C11-C13-C14-C15 -99° | 0.046

**CS(=O)(=O)c1cnncc1C(=O)NCCOCO**

- 1: C1-S2-C5-C6 122°; C9-C10-C11-O12 -46°; C10-C11-N13-C14 -179°; C11-N13-C14-C15 -78°; N13-C14-C15-O16 -50°; hydrogen bond N13-H···O4 2.08 Å; hydrogen bond O18-H···O4 2.01 Å | 0.000
- 2: C1-S2-C5-C6 125°; C9-C10-C11-O12 -40°; C10-C11-N13-C14 175°; C11-N13-C14-C15 -158°; N13-C14-C15-O16 61°; hydrogen bond N13-H···O4 2.03 Å; hydrogen bond O18-H···O4 2.01 Å | 0.045
- 3: C1-S2-C5-C6 127°; C9-C10-C11-O12 -53°; C10-C11-N13-C14 176°; C11-N13-C14-C15 158°; N13-C14-C15-O16 47°; hydrogen bond N13-H···O4 2.24 Å; hydrogen bond O18-H···O4 1.94 Å | 0.056
- 4: C1-S2-C5-C6 121°; C9-C10-C11-O12 -40°; C10-C11-N13-C14 -176°; C11-N13-C14-C15 93°; N13-C14-C15-O16 -53°; hydrogen bond N13-H···O4 1.96 Å; hydrogen bond O18-H···O12 1.91 Å | 0.076
- 5: C1-S2-C5-C6 -104°; C9-C10-C11-O12 110°; C10-C11-N13-C14 -174°; C11-N13-C14-C15 79°; N13-C14-C15-O16 -174° | 0.220

**CS(=O)(=O)c1cnncc1NS(=O)(=O)[C@@H]1CC[C@@H]2[C@@H](NO)C[C@@H]2N1**

- 1: C1-S2-C5-C6 -103°; C9-C10-N11-S12 -10°; C10-N11-S12-O13 158°; N11-S12-C15-C16 60°; C18-C19-N20-O21 42°; hydrogen bond N11-H···O3 1.95 Å | 0.000
- 2: C1-S2-C5-C6 -102°; C9-C10-N11-S12 58°; C10-N11-S12-O13 -56°; N11-S12-C15-C16 64°; C18-C19-N20-O21 66°; hydrogen bond N11-H···O3 1.98 Å | 0.036
- 3: C1-S2-C5-C6 100°; C9-C10-N11-S12 -25°; C10-N11-S12-O13 174°; N11-S12-C15-C16 71°; C18-C19-N20-O21 43°; hydrogen bond N11-H···O4 1.96 Å | 0.091
- 4: C1-S2-C5-C6 95°; C9-C10-N11-S12 0°; C10-N11-S12-O13 167°; N11-S12-C15-C16 -74°; C18-C19-N20-O21 65°; S12 on C15 equatorial; C19 on C18 axial; C22 on C23 axial; hydrogen bond N11-H···O4 1.94 Å | 0.117
- 5: C1-S2-C5-C6 -98°; C9-C10-N11-S12 -14°; C10-N11-S12-O13 169°; N11-S12-C15-C16 -170°; C18-C19-N20-O21 161°; hydrogen bond N11-H···O3 1.91 Å | 0.164

**CS(=O)(=O)c1cnncc1NS(=O)(=O)[C@@H]1CC[C@@H]2[C@H](C[C@H]2NO)N1**

- 1: C1-S2-C5-C6 85°; C9-C10-N11-S12 38°; C10-N11-S12-O13 -46°; N11-S12-C15-C16 63°; C20-C21-N22-O23 167°; S12 on C15 equatorial; C21 on C18 equatorial; C20 on C19 equatorial; hydrogen bond N11-H···O3 1.91 Å | 0.000
- 2: C1-S2-C5-C6 89°; C9-C10-N11-S12 -46°; C10-N11-S12-O13 166°; N11-S12-C15-C16 -176°; C20-C21-N22-O23 -178°; S12 on C15 equatorial; C21 on C18 equatorial; C20 on C19 equatorial; hydrogen bond N11-H···O4 1.91 Å | 0.054
- 3: C1-S2-C5-C6 99°; C9-C10-N11-S12 17°; C10-N11-S12-O13 -53°; N11-S12-C15-C16 -176°; C20-C21-N22-O23 -82°; S12 on C15 equatorial; C21 on C18 equatorial; C20 on C19 equatorial; hydrogen bond N11-H···O3 1.94 Å | 0.084
- 4: C1-S2-C5-C6 -101°; C9-C10-N11-S12 45°; C10-N11-S12-O13 137°; N11-S12-C15-C16 172°; C20-C21-N22-O23 41°; S12 on C15 equatorial; C21 on C18 equatorial; C20 on C19 equatorial; hydrogen bond N11-H···O4 1.96 Å | 0.088
- 5: C1-S2-C5-C6 -76°; C9-C10-N11-S12 -61°; C10-N11-S12-O13 173°; N11-S12-C15-C16 -170°; C20-C21-N22-O23 -63°; S12 on C15 equatorial; C21 on C18 equatorial; C20 on C19 equatorial; hydrogen bond N11-H···O3 1.95 Å | 0.100

**CS(=O)(=O)c1cnncc1NS(=O)(=O)[C@@H]1CC[C@H]2[C@@H](NO)C[C@@H]2N1**

- 1: C1-S2-C5-C6 100°; C9-C10-N11-S12 -32°; C10-N11-S12-O13 41°; N11-S12-C15-C16 68°; C18-C19-N20-O21 177°; S12 on C15 equatorial; C19 on C18 equatorial; C22 on C23 equatorial; hydrogen bond N11-H···O4 1.96 Å | 0.000
- 2: C1-S2-C5-C6 89°; C9-C10-N11-S12 -47°; C10-N11-S12-O13 34°; N11-S12-C15-C16 -175°; C18-C19-N20-O21 177°; S12 on C15 equatorial; C19 on C18 equatorial; C22 on C23 equatorial; hydrogen bond N11-H···O3 1.91 Å | 0.031
- 3: C1-S2-C5-C6 -86°; C9-C10-N11-S12 -55°; C10-N11-S12-O13 44°; N11-S12-C15-C16 -169°; C18-C19-N20-O21 177°; S12 on C15 equatorial; C19 on C18 equatorial; C22 on C23 equatorial; hydrogen bond N11-H···O4 1.95 Å | 0.081
- 4: C1-S2-C5-C6 102°; C9-C10-N11-S12 16°; C10-N11-S12-O13 -179°; N11-S12-C15-C16 177°; C18-C19-N20-O21 178°; S12 on C15 equatorial; C19 on C18 equatorial; C22 on C23 equatorial; hydrogen bond N11-H···O4 1.96 Å | 0.137
- 5: C1-S2-C5-C6 -55°; C9-C10-N11-S12 -49°; C10-N11-S12-O13 48°; N11-S12-C15-C16 76°; C18-C19-N20-O21 172°; S12 on C15 equatorial; C19 on C18 equatorial; C22 on C23 equatorial; hydrogen bond N11-H···O3 1.89 Å | 0.226